## Bond lengths and angles, calculated (isolated molecules, atoms numbered as in the SMILES, hydrogens last)

### OB(O)/C=C\[SiH3]

bond	length (Å)
O1-B2	1.366
B2-O3	1.361
B2-C4	1.558
C4=C5	1.347
C5-Si6	1.876
O1-H7	0.957
O3-H8	0.959
C4-H9	1.089
C5-H10	1.088
Si6-H11	1.473
Si6-H12	1.473
Si6-H13	1.479

angle	value (degrees)
O1-B2-O3	118.1
O1-B2-C4	123.5
O3-B2-C4	118.4
B2-C4-C5	124.2
C4-C5-Si6	127.7

### C=CC/C=C/Br

bond	length (Å)
C1=C2	1.332
C2-C3	1.501
C3-C4	1.502
C4=C5	1.328
C5-Br6	1.884
C1-H7	1.080
C1-H8	1.082
C2-H9	1.084
C3-H10	1.092
C3-H11	1.092
C4-H12	1.083
C5-H13	1.079

angle	value (degrees)
C1-C2-C3	124.1
C2-C3-C4	111.4
C3-C4-C5	122.7
C4-C5-Br6	122.7